# Computed vibrations (gas phase, harmonic)

## N#Cc1ccc(NC(=O)NOC(F)(F)F)cc1, C9H6F3N3O2

Vibrational wavenumbers, cm⁻¹: 27, 28, 50, 55, 97, 117, 130, 163, 209, 267, 286, 329, 386, 410, 411, 460, 475, 526, 545, 548, 554, 579, 623, 641, 662, 693, 723, 731, 774, 815, 835, 866, 878, 909, 968, 996, 1016, 1038, 1104, 1140, 1200, 1226, 1239, 1260, 1268, 1295, 1309, 1328, 1353, 1443, 1448, 1549, 1581, 1638, 1662, 1796, 2281, 3180, 3209, 3213, 3256, 3557, 3634
Zero-point energy: 4.153 eV
Entropy at 298.15 K (vibrations below 60 cm^-1 counted as 60): 515.2 J/(mol K)
Rotational constants (GHz): 1.303, 0.182, 0.165

## C(#C[C@H]1C[C@@H]2CCCN[C@H]2CS1)[C@H]1CCNC1, C14H22N2S

Vibrational wavenumbers, cm⁻¹: 6, 26, 39, 52, 65, 101, 141, 160, 202, 245, 268, 307, 314, 319, 344, 372, 404, 438, 468, 478, 518, 520, 539, 560, 619, 636, 688, 757, 766, 787, 827, 871, 880, 886, 890, 914, 930, 946, 951, 963, 998, 1001, 1023, 1031, 1074, 1081, 1091, 1100, 1104, 1125, 1133, 1138, 1166, 1185, 1187, 1194, 1205, 1222, 1230, 1244, 1252, 1274, 1284, 1290, 1298, 1302, 1312, 1320, 1328, 1342, 1355, 1373, 1376, 1383, 1388, 1402, 1403, 1424, 1439, 1484, 1486, 1490, 1495, 1498, 1500, 1511, 1515, 1531, 2306, 2920, 2938, 2970, 2974, 3006, 3026, 3037, 3039, 3047, 3048, 3070, 3070, 3082, 3085, 3090, 3091, 3100, 3101, 3106, 3136, 3512, 3539
Zero-point energy: 9.428 eV
Entropy at 298.15 K (vibrations below 60 cm^-1 counted as 60): 541.4 J/(mol K)
Rotational constants (GHz): 1.225, 0.154, 0.143

## COCC[C@H](O)[C@H](O)CF, C6H13FO3

Vibrational wavenumbers, cm⁻¹: 43, 73, 84, 115, 127, 176, 224, 242, 279, 305, 318, 375, 424, 453, 486, 537, 558, 611, 837, 903, 920, 975, 1027, 1055, 1081, 1093, 1131, 1142, 1165, 1179, 1190, 1218, 1234, 1267, 1270, 1290, 1326, 1339, 1364, 1392, 1406, 1421, 1437, 1472, 1483, 1500, 1503, 1509, 1513, 1531, 2974, 2987, 3006, 3016, 3028, 3053, 3066, 3075, 3110, 3146, 3160, 3749, 3832
Zero-point energy: 5.381 eV
Entropy at 298.15 K (vibrations below 60 cm^-1 counted as 60): 445.5 J/(mol K)
Rotational constants (GHz): 3.450, 0.539, 0.485

## COCC[C@H](O)[C@@H](O)CF, C6H13FO3

Vibrational wavenumbers, cm⁻¹: 41, 56, 87, 116, 141, 181, 221, 245, 281, 320, 341, 391, 436, 474, 526, 540, 544, 576, 838, 882, 951, 973, 1048, 1053, 1080, 1101, 1130, 1148, 1158, 1168, 1190, 1221, 1238, 1263, 1288, 1297, 1308, 1349, 1361, 1396, 1408, 1425, 1464, 1473, 1478, 1486, 1501, 1513, 1521, 1530, 2969, 2985, 3006, 3007, 3028, 3058, 3067, 3069, 3115, 3134, 3148, 3743, 3790
Zero-point energy: 5.385 eV
Entropy at 298.15 K (vibrations below 60 cm^-1 counted as 60): 444.6 J/(mol K)
Rotational constants (GHz): 2.310, 0.659, 0.536